Enthalpies of homolysis, calculated (gas phase, 298.15 K, ±2 kJ/mol)

**CC(=O)CN(C)C(=O)CCc1ccccc1**

bond: radicals formed; enthalpy of homolysis (kJ/mol)
C-H: CC(=O)CN(C)C(=O)CCc1[c]cccc1 + [H]; 473
C-H: CC(=O)CN(C)C(=O)CCc1cc[c]cc1 + [H]; 473
C-H: CC(=O)CN(C)C(=O)CCc1c[c]ccc1 + [H]; 471
C-C: [CH2]CC(=O)N(C)CC(C)=O + [c]1ccccc1; 432
C-H: [CH2]C(=O)CN(C)C(=O)CCc1ccccc1 + [H]; 402
C-H: CC(=O)CN(C)C(=O)[CH]Cc1ccccc1 + [H]; 397
C-H: [CH2]N(CC(C)=O)C(=O)CCc1ccccc1 + [H]; 387
C-N: C[N]CC(C)=O + O=[C]CCc1ccccc1; 385
C-H: CC(=O)CN(C)C(=O)C[CH]c1ccccc1 + [H]; 374
C-N: CC(=O)C[N]C(=O)CCc1ccccc1 + [CH3]; 371
C-C: CC(=O)CN(C)[C]=O + [CH2]Cc1ccccc1; 368
C-C: [CH3] + CN(C[C]=O)C(=O)CCc1ccccc1; 358
C-H: CC(=O)[CH]N(C)C(=O)CCc1ccccc1 + [H]; 356
C-N: [CH2]C(C)=O + C[N]C(=O)CCc1ccccc1; 350
C-C: C[C]=O + [CH2]N(C)C(=O)CCc1ccccc1; 319
C-C: [CH2]C(=O)N(C)CC(C)=O + [CH2]c1ccccc1; 314

**C=C(C)C(=C)C1CO1**

C-H: [CH]=C(C(=C)C)C1CO1 + [H]; 473
C-H: [CH]=C(C)C(=C)C1CO1 + [H]; 467
C-C: C=[C]C + C=[C]C1CO1; 465
C-H: C=C(C)C(=C)C1[CH]O1 + [H]; 435
C-C: C=[C]C(=C)C + [CH]1CO1; 414
C-H: C=C(C)C(=C)[C]1CO1 + [H]; 403
C-C: C=[C]C(=C)C1CO1 + [CH3]; 388
C-H: [CH2]C(=C)C(=C)C1CO1 + [H]; 377